## Geometry, calculated (isolated molecules, Å, at the energy minimum)

16
C4H7NO4
O 0.0997 -0.4270 -1.0025
H 1.8465 -0.7782 -2.0608
O 0.2118 -1.7440 2.2969
H -1.4309 -1.5841 1.1323
N -1.5011 1.0450 0.9036
O -2.4972 0.6364 1.4818
H 1.6656 -0.0858 0.3085
H 0.2168 0.8119 2.0492
H 0.3094 -1.0143 -2.9226
H 0.8956 0.6313 -2.5929
C -0.5347 -1.1355 1.5756
O -1.4565 2.0101 0.1647
C 0.7051 0.3439 0.0037
H 0.8585 1.3752 -0.3221
C -0.2241 0.3049 1.1928
C 0.8354 -0.3897 -2.2081

Structure: COC[C@H](C=O)[N+](=O)[O-]

21
C8H10O3
H 2.7450 -0.2216 1.8595
H -0.9682 1.1658 -2.6782
H 0.0337 -0.9505 -1.6531
H 2.2465 0.0889 -1.0920
C 2.6964 -1.0880 1.1934
H -2.5959 1.9090 1.8860
C 1.4208 0.0600 -0.3747
O 1.5041 -1.0832 0.4420
H 1.4695 0.9740 0.2268
C -1.0866 0.0710 -0.2243
H -2.2614 -1.7439 -0.4003
H -3.8570 -0.4716 1.4401
C -2.9490 -0.1078 0.9943
C 0.0084 1.0960 -2.1679
H 3.5740 -1.0769 0.5402
C -2.1197 -0.7689 0.0309
C 0.0993 0.0028 -1.1194
O -1.2182 1.2147 0.5082
H 2.7018 -1.9975 1.7865
O 0.9112 1.8454 -2.4428
C -2.3548 1.0823 1.2447

Structure: COC[C@H](C=O)c1ccco1

15
C4H8O3
C -0.1503 0.2444 1.9798
H 1.2827 0.0594 -0.3158
H -1.4285 1.1389 0.5540
O 0.2711 2.2806 0.8001
H 0.6583 2.3203 1.6852
O -0.5165 -0.9208 -0.6292
H -0.5831 -0.7639 2.0161
H 0.9658 -1.9612 -1.6366
H -0.1901 -1.0870 -2.6667
H 0.1346 0.9017 -1.3719
C -0.0814 -1.6660 -1.7455
O 0.4682 0.7097 2.9097
C 0.2193 0.2691 -0.4827
C -0.3484 1.0301 0.7073
H -0.7016 -2.5551 -1.8039

Structure: COC[C@H](O)C=O

17
C5H9BrO2
C 2.1922 0.6390 -1.5502
C -0.4311 0.2699 0.9564
Br -2.4708 -0.2804 -1.0140
H -2.5923 -2.5020 0.8731
O 1.3485 0.0484 -0.5881
H -0.1369 1.4581 -0.8201
H 1.0194 1.7816 0.4839
H -0.5118 -1.5406 -0.2195
C 0.4597 0.9910 -0.0283
H 0.1785 -0.1445 1.7615
H 1.6102 1.0718 -2.3690
C -1.1808 -0.8827 0.3324
O -2.0013 -1.4714 2.5005
H 2.8367 -0.1421 -1.9411
C -1.9944 -1.6893 1.3159
H 2.8082 1.4247 -1.1034
H -1.1340 0.9684 1.4100

Structure: COCC[C@H](Br)C=O

24
C8H14O2
C 0.5516 0.1428 -0.4305
H -3.4097 1.0966 1.9585
H 2.6146 1.6708 0.6165
H 2.3733 -0.9201 -1.0528
O -0.2136 0.6516 -2.6633
H 0.3074 0.8118 0.4018
C -3.3546 0.5019 1.0510
H -3.6824 1.1087 0.2014
H 3.9944 0.7091 -0.0774
C 2.9886 0.7044 0.3122
H -0.1212 -1.6839 0.4436
H 3.2482 -1.2964 1.2467
C 2.0005 -0.2642 -0.2760
C 2.5421 -0.4934 1.1043
H 1.0278 1.8946 -1.6927
C 0.4341 0.9622 -1.6914
H -4.0249 -0.3582 1.1442
C -1.8467 -0.6655 -0.2904
H -2.4722 -1.5650 -0.2507
O -2.0178 0.0898 0.8940
H -0.2562 -1.6420 -1.3151
H 1.8648 -0.3266 1.9292
C -0.3884 -1.0534 -0.4058
H -2.1599 -0.0757 -1.1574

Structure: COCC[C@H](C=O)C1CC1

24
C7H14O3
C -1.4138 -0.5269 -0.3983
H -1.0560 -1.9322 1.1417
H -2.2185 -1.1906 -0.7300
C -0.3725 0.1367 2.5628
O 2.0283 -0.5540 -1.1664
H 1.1637 -0.3076 -1.5187
H -2.0086 1.5255 -1.9304
O -0.7175 -0.0476 -1.5432
H 3.0921 -0.1610 0.4968
H 1.5465 1.4137 1.5172
H 0.2183 0.7401 3.2783
C 0.4205 -0.4192 1.4032
H 0.4595 1.3370 0.1441
H -1.8747 0.3134 0.1307
C -0.4566 -1.2861 0.4999
C 1.1618 0.7487 0.7371
H -0.9784 0.9717 -3.2709
C -1.5732 0.6506 -2.4208
O -1.5555 -0.0260 2.7398
H 1.1842 -1.0591 1.8649
H 2.8150 1.2489 -0.5234
H 0.1700 -1.9221 -0.1218
C 2.3484 0.3422 -0.1234
H -2.3828 0.0040 -2.7693

Structure: COCC[C@H](C=O)CCO